Reaction enthalpies from bond strengths, computed (gas phase, 298.15 K, bond dissociation enthalpies in kcal/mol, machine-learned potential, ±0.4 kcal/mol)

NC1CCN(Br)C1 + [H][H] (hydrogen) -> Br (hydrogen bromide) + NC1CCNC1: ΔH -29.2 kcal/mol
  broken: Br-N in NC1CCN(Br)C1 45.3, H-H in [H][H] (hydrogen) 104.1
  formed: Br-H in Br (hydrogen bromide) 87.2, N-H in NC1CCNC1 91.4